**Geometry, computed (gas phase, Å, at the energy minimum)**

29
C8H16N2O3
H -3.3721 0.2817 -0.6546
H -2.4935 -0.8830 1.4714
H -1.5576 1.7931 -1.5896
O 0.5511 0.3847 1.9963
H -0.7299 -2.1589 -1.5827
C -0.8669 0.8866 0.1105
O 2.7194 -1.1604 1.5986
C 2.8903 1.0590 0.6567
H -0.8496 -1.5127 1.5215
H 2.8815 1.5333 1.6395
H -1.5762 1.2476 0.8630
H 0.5648 -1.4951 -0.5939
C 0.4684 0.7757 0.8294
N 1.5501 1.1020 0.1069
C 3.4368 -0.3588 0.8075
N -0.7198 1.7977 -1.0264
H 3.5584 1.6031 -0.0013
H -2.0786 -2.3314 0.5503
C -1.7115 -1.3584 0.8776
C -0.3116 -1.2328 -1.1876
C -2.6403 -0.3381 -1.1769
H 1.3888 1.3582 -0.8547
O 4.4440 -0.7241 0.2664
H 1.9482 -0.6660 1.9510
H -2.4427 0.0976 -2.1568
H 0.0097 -0.6205 -2.0301
C -1.3654 -0.5130 -0.3475
H -3.0939 -1.3136 -1.3501
H -0.6018 2.7466 -0.6945
SMILES: CC(C)(C)[C@H](N)C(=O)NCC(=O)O